Relaxed molecules: calculated positions (Å); atoms in the order of the SMILES, hydrogens last

CC(C)CC(=O)/C=C(/O)[S@](C)=O

26
CC(C)CC(=O)/C=C(/O)[S@](C)=O
C -0.456 2.746 0.618
C -1.376 1.596 1.009
C -2.234 1.977 2.209
C -0.576 0.339 1.321
C 0.104 -0.290 0.127
O -0.165 0.042 -1.024
C 1.090 -1.326 0.405
C 1.853 -1.820 -0.587
O 2.795 -2.729 -0.446
S 1.808 -1.271 -2.336
C 0.386 -2.263 -2.829
O 2.998 -2.038 -2.840
H 0.144 2.494 -0.255
H 0.216 2.991 1.443
H -1.035 3.639 0.385
H -2.028 1.374 0.161
H -2.814 2.877 2.001
H -1.609 2.179 3.080
H -2.930 1.180 2.473
H 0.178 0.544 2.086
H -1.225 -0.435 1.746
H 1.247 -1.676 1.415
H 3.218 -2.795 -1.349
H -0.505 -1.885 -2.339
H 0.312 -2.154 -3.908
H 0.600 -3.296 -2.568

C#CCC(=N)OCCO

18
C#CCC(=N)OCCO
C 3.029 -0.548 2.411
C 2.573 -0.465 1.298
C 1.983 -0.351 -0.028
C 0.539 0.099 0.002
N -0.163 0.386 1.017
O 0.070 0.157 -1.248
C -1.250 0.701 -1.453
C -2.383 -0.200 -0.986
O -2.853 0.089 0.306
H 3.446 -0.626 3.384
H 2.546 0.356 -0.637
H 2.024 -1.309 -0.548
H 0.391 0.287 1.862
H -1.292 0.835 -2.531
H -1.318 1.670 -0.957
H -3.227 -0.060 -1.662
H -2.055 -1.243 -1.082
H -2.062 0.219 0.851